Calculated enthalpies of homolysis (isolated molecules, 298.15 K, machine-learned potential, ±2 kJ/mol)

O=Cc1ncccc1CNO

bond  radicals formed           enthalpy of homolysis (kJ/mol)
C-H   O=Cc1nc[c]cc1CNO + [H]    474.1
C-H   O=Cc1ncc[c]c1CNO + [H]    471.7
C-H   O=Cc1n[c]ccc1CNO + [H]    452.1
C-C   O=Cc1[c]cccn1 + [CH2]NO   421.0
C-C   [CH]=O + ONCc1[c]nccc1    392.2
C-H   O=[C]c1ncccc1CNO + [H]    391.0
N-H   O=Cc1ncccc1C[N]O + [H]    344.3
C-H   O=Cc1ncccc1[CH]NO + [H]   340.1
O-H   [O]NCc1cccnc1C=O + [H]    314.3
N-O   [NH]Cc1cccnc1C=O + [OH]   270.7
C-N   [CH2]c1cccnc1C=O + [NH]O  245.5

O=Cc1ncnc(F)n1

bond  radicals formed         enthalpy of homolysis (kJ/mol)
C-F   O=Cc1n[c]ncn1 + [F]     540.2
C-H   O=Cc1n[c]nc(F)n1 + [H]  459.9
C-H   O=[C]c1ncnc(F)n1 + [H]  379.6
C-C   [CH]=O + Fc1n[c]ncn1    375.8

O=Cc1ncon1

bond  radicals formed     enthalpy of homolysis (kJ/mol)
C-H   O=Cc1n[c]on1 + [H]  501.5
C-C   [CH]=O + [c]1ncon1  417.9
C-H   O=[C]c1ncon1 + [H]  387.6

O=Cc1nnc(C(=O)O)o1

bond  radicals formed             enthalpy of homolysis (kJ/mol)
O-H   [O]C(=O)c1nnc(C=O)o1 + [H]  470.9
C-O   O=[C]c1nnc(C=O)o1 + [OH]    459.7
C-C   O=Cc1nn[c]o1 + O=[C]O       450.5
C-C   [CH]=O + O=C(O)c1nn[c]o1    429.7
C-H   O=[C]c1nnc(C(=O)O)o1 + [H]  393.1

O=Cc1nnco1

bond  radicals formed     enthalpy of homolysis (kJ/mol)
C-H   O=Cc1nn[c]o1 + [H]  509.4
C-C   [CH]=O + [c]1nnco1  431.5
C-H   O=[C]c1nnco1 + [H]  392.1

O=Cc1nocc1OC1CCc2cnnc(C(F)(F)F)c2CC1

bond  radicals formed                                enthalpy of homolysis (kJ/mol)
C-F   O=Cc1nocc1OC1CCc2cnnc([C](F)F)c2CC1 + [F]      508.6
C-H   O=Cc1no[c]c1OC1CCc2cnnc(C(F)(F)F)c2CC1 + [H]   501.1
C-H   O=Cc1nocc1OC1CCc2[c]nnc(C(F)(F)F)c2CC1 + [H]   457.5
C-O   O=Cc1[c]con1 + [O]C1CCc2cnnc(C(F)(F)F)c2CC1    444.3
C-C   O=Cc1nocc1OC1CCc2[c]nncc2CC1 + F[C](F)F        428.0
C-C   [CH]=O + FC(F)(F)c1nncc2c1CCC(Oc1[c]noc1)CC2   422.0
C-H   O=Cc1nocc1OC1[CH]Cc2cnnc(C(F)(F)F)c2CC1 + [H]  420.3
C-H   O=Cc1nocc1OC1[CH]Cc2c(cnnc2C(F)(F)F)CC1 + [H]  411.6
C-H   O=Cc1nocc1O[C]1CCc2cnnc(C(F)(F)F)c2CC1 + [H]   402.8
C-H   O=[C]c1nocc1OC1CCc2cnnc(C(F)(F)F)c2CC1 + [H]   386.3
C-H   O=Cc1nocc1OC1C[CH]c2cnnc(C(F)(F)F)c2CC1 + [H]  379.4
C-H   O=Cc1nocc1OC1C[CH]c2c(cnnc2C(F)(F)F)CC1 + [H]  378.8
C-O   [O]c1conc1C=O + FC(F)(F)c1nncc2c1CC[CH]CC2     288.4